**Proton affinities of C#CCOC(=O)NC (calculated, gas phase, 298.15 K, machine-learned potential, ±0.02 eV)**

ion formed: atom; proton affinity (eV)
C#CCOC(=[OH+])NC: O; 9.008
C#CC[OH+]C(=O)NC: O; 7.828